**Tautomeric equilibria (computed, gas phase, 298.15 K, ±0.6 kcal/mol)**

| tautomer A | tautomer B | ΔH (A to B) (kcal/mol) | ΔG (A to B) (kcal/mol) | B at equilibrium (%) |
| --- | --- | --- | --- | --- |
| C=C(O)Nc1cc(CO)ccc1F | CC(=O)Nc1cc(CO)ccc1F | -24.7 | -25.3 | >99 |
| CC(O)=Nc1cc(CO)ccc1F | CC(=O)Nc1cc(CO)ccc1F | -10.6 | -11.3 | >99 |
| CCN=C(O)c1cccc(C(=O)O)c1 | CCNC(=O)c1cccc(C(=O)O)c1 | -13.9 | -14.0 | >99 |
| ClC1=CSC(=Cc2ccccc2)N1 | Clc1csc(Cc2ccccc2)n1 | -18.6 | -18.3 | >99 |
| CCc1cccc(C(O)=NCCl)c1 | CCc1cccc(C(=O)NCCl)c1 | -12.0 | -12.2 | >99 |
| [N-]=[N+]=NC(=O)C=C1C=CNC=C1 | [N-]=[N+]=NC(=O)Cc1ccncc1 | -8.7 | -9.1 | >99 |
| [N-]=[N+]=NC(O)=Cc1ccncc1 | [N-]=[N+]=NC(=O)Cc1ccncc1 | -16.6 | -16.8 | >99 |
| O=C1CC=CC=C1Cl | Oc1ccccc1Cl | -20.9 | -19.9 | >99 |
| CSCC=NC=[N+]([O-])O | CSCC=NC[N+](=O)[O-] | -8.1 | -8.5 | >99 |
| CP(C)C(S)=Cc1ccc(Cl)cc1 | CP(C)C(=S)Cc1ccc(Cl)cc1 | 0.7 | 1.1 | 14 |